Computed enthalpies of isomers (isolated molecules, 298.15 K)

C11H13NO4 (±3 kJ/mol)

isomer: ΔH relative to the lowest isomer listed (kJ/mol)
- COCOC(=O)c1cccc(NC(C)=O)c1: 0
- CN(C)c1cccc(C(=O)OCC(=O)O)c1: 0
- N=C(CCC(=O)O)OCOc1ccccc1: 29
- COCCC(=O)Cc1ccc([N+](=O)[O-])cc1: 345

C9H14O4 (±1 kJ/mol)

- CC(=O)O[C@H]1CCC[C@H]1OC(C)=O: 0
- CC(=O)O[C@@H]1CCC[C@H]1OC(C)=O: 1

C8H12N2O (±0.9 kJ/mol)

- C#CCCN(C)/C=C/C(N)=O: 0
- C#CCCN(C)/C=C\C(N)=O: 20